Calculated conformers (isolated molecules, atoms numbered as in the SMILES, hydrogens last, machine-learned potential, ±0.4 kJ/mol):

CS/C(=C/NO)c1nccc2c(/C(C)=N/O)nc(NC(C)=O)cc12:

conformer	shape	ΔE (kJ/mol)
1	C1-S2-C3-C4 -107°; C3-C4-N5-O6 -162°; C4-N5-O6-H30 -121°; S2-C3-C7-N8 -127°; C11-C12-C13-C14 -147°; hydrogen bond N5-H···N8 2.25 Å	0.00
2	C1-S2-C3-C4 111°; C3-C4-N5-O6 -22°; C4-N5-O6-H30 91°; S2-C3-C7-N8 111°; C11-C12-C13-C14 -146°	3.05
3	C1-S2-C3-C4 -73°; C3-C4-N5-O6 5°; C4-N5-O6-H30 43°; S2-C3-C7-N8 135°; C11-C12-C13-C14 -144°; hydrogen bond O6-H···N8 1.69 Å	5.61
4	C1-S2-C3-C4 -114°; C3-C4-N5-O6 -26°; C4-N5-O6-H30 114°; S2-C3-C7-N8 -76°; C11-C12-C13-C14 -147°	7.06
5	C1-S2-C3-C4 -61°; C3-C4-N5-O6 -135°; C4-N5-O6-H30 -125°; S2-C3-C7-N8 130°; C11-C12-C13-C14 -145°; hydrogen bond N5-H···N8 2.22 Å	7.24

CS/C(=C/NO)c1nccc2c(/C(C)=N\O)nc(NC(C)=O)cc12:

conformer	shape	ΔE (kJ/mol)
1	C1-S2-C3-C4 -107°; C3-C4-N5-O6 -162°; C4-N5-O6-H30 -121°; S2-C3-C7-N8 -129°; C11-C12-C13-C14 -116°; hydrogen bond N5-H···N8 2.22 Å	0.00
2	C1-S2-C3-C4 -108°; C3-C4-N5-O6 -162°; C4-N5-O6-H30 -122°; S2-C3-C7-N8 -126°; C11-C12-C13-C14 113°; hydrogen bond N5-H···N8 2.27 Å	0.72
3	C1-S2-C3-C4 -64°; C3-C4-N5-O6 158°; C4-N5-O6-H30 -64°; S2-C3-C7-N8 130°; C11-C12-C13-C14 -113°; hydrogen bond N5-H···N8 2.20 Å	14.03

CS/C(=C\NO)c1nccc2c(/C(C)=N/O)nc(NC(C)=O)cc12:

conformer	shape	ΔE (kJ/mol)
1	C1-S2-C3-C4 66°; C3-C4-N5-O6 153°; C4-N5-O6-H30 125°; S2-C3-C7-N8 -129°; C11-C12-C13-C14 -147°	0.00
2	C1-S2-C3-C4 -128°; C3-C4-N5-O6 144°; C4-N5-O6-H30 127°; S2-C3-C7-N8 -122°; C11-C12-C13-C14 -147°	0.52
3	C1-S2-C3-C4 66°; C3-C4-N5-O6 153°; C4-N5-O6-H30 125°; S2-C3-C7-N8 -127°; C11-C12-C13-C14 145°	1.09
4	C1-S2-C3-C4 123°; C3-C4-N5-O6 -142°; C4-N5-O6-H30 -126°; S2-C3-C7-N8 78°; C11-C12-C13-C14 -146°	3.10
5	C1-S2-C3-C4 -87°; C3-C4-N5-O6 -30°; C4-N5-O6-H30 40°; S2-C3-C7-N8 -36°; C11-C12-C13-C14 -147°	11.23

CS/C(=C\NO)c1nccc2c(/C(C)=N\O)nc(NC(C)=O)cc12:

conformer	shape	ΔE (kJ/mol)
1	C1-S2-C3-C4 66°; C3-C4-N5-O6 153°; C4-N5-O6-H30 126°; S2-C3-C7-N8 -128°; C11-C12-C13-C14 -116°	0.00
2	C1-S2-C3-C4 81°; C3-C4-N5-O6 147°; C4-N5-O6-H30 125°; S2-C3-C7-N8 126°; C11-C12-C13-C14 117°	0.98

NC[C@H]1CCC=C1S:

conformer	shape	ΔE (kJ/mol)
1	H9-N1-C2-C3 178°; N1-C2-C3-C4 168°; C6-C7-S8-H19 172°	0.00
2	H9-N1-C2-C3 -70°; N1-C2-C3-C4 -61°; C6-C7-S8-H19 -150°	2.41
3	H9-N1-C2-C3 -60°; N1-C2-C3-C4 -64°; C6-C7-S8-H19 -1°	3.54
4	H9-N1-C2-C3 176°; N1-C2-C3-C4 64°; C6-C7-S8-H19 -2°	5.56
5	H9-N1-C2-C3 -66°; N1-C2-C3-C4 65°; C6-C7-S8-H19 -146°	6.48

C=CN1CCC[C@H]1CCCc1ccc([Si](C)(C)C)cc1OCC:

conformer	shape	ΔE (kJ/mol)
1	C1-C2-N3-C4 -10°; C6-C7-C8-C9 -74°; C7-C8-C9-C10 -63°; C8-C9-C10-C11 -50°; C9-C10-C11-C12 109°	0.00
2	C1-C2-N3-C4 -14°; C6-C7-C8-C9 177°; C7-C8-C9-C10 179°; C8-C9-C10-C11 -176°; C9-C10-C11-C12 -101°	0.43
3	C1-C2-N3-C4 157°; C6-C7-C8-C9 -79°; C7-C8-C9-C10 -180°; C8-C9-C10-C11 176°; C9-C10-C11-C12 102°	1.09
4	C1-C2-N3-C4 -14°; C6-C7-C8-C9 -59°; C7-C8-C9-C10 -62°; C8-C9-C10-C11 -173°; C9-C10-C11-C12 -101°	4.40
5	C1-C2-N3-C4 -20°; C6-C7-C8-C9 -171°; C7-C8-C9-C10 59°; C8-C9-C10-C11 165°; C9-C10-C11-C12 -103°	5.48